## Computed conformers (gas phase, atoms numbered as in the SMILES, hydrogens last, ±0.4 kJ/mol)

### CC(C)C[C@H](CO)C1CCC1

conformer: shape, energy above the lowest (kJ/mol)
- 1: C1-C2-C4-C5 178°; C2-C4-C5-C6 -55°; C4-C5-C6-O7 -57°; C5-C6-O7-H24 -176°; C4-C5-C8-C9 -65°, 0.00
- 2: C1-C2-C4-C5 -177°; C2-C4-C5-C6 -168°; C4-C5-C6-O7 63°; C5-C6-O7-H24 179°; C4-C5-C8-C9 -179°, 4.32
- 3: C1-C2-C4-C5 -56°; C2-C4-C5-C6 -59°; C4-C5-C6-O7 178°; C5-C6-O7-H24 -175°; C4-C5-C8-C9 -60°, 4.38
- 4: C1-C2-C4-C5 177°; C2-C4-C5-C6 -56°; C4-C5-C6-O7 -54°; C5-C6-O7-H24 -59°; C4-C5-C8-C9 52°, 7.74
- 5: C1-C2-C4-C5 61°; C2-C4-C5-C6 -98°; C4-C5-C6-O7 -64°; C5-C6-O7-H24 179°; C4-C5-C8-C9 -67°, 8.05

### N#CCN(C=O)CC=O

- 1: C2-C3-N4-C5 -126°; C3-N4-C5-O6 -173°; C3-N4-C7-C8 70°; N4-C7-C8-O9 -2°, 0.00
- 2: C2-C3-N4-C5 124°; C3-N4-C5-O6 -1°; C3-N4-C7-C8 -67°; N4-C7-C8-O9 -2°, 0.77
- 3: C2-C3-N4-C5 -108°; C3-N4-C5-O6 -4°; C3-N4-C7-C8 73°; N4-C7-C8-O9 -150°, 9.50
- 4: C2-C3-N4-C5 -121°; C3-N4-C5-O6 -7°; C3-N4-C7-C8 -93°; N4-C7-C8-O9 -14°, 9.92

### O=C(O)C[C@H]1O[C@H]1c1ccncc1

- 1: O1-C2-O3-H14 1°; O1-C2-C4-C5 4°; C2-C4-C5-O6 -157°; O6-C7-C8-C9 -9°, 0.00
- 2: O1-C2-O3-H14 0°; O1-C2-C4-C5 17°; C2-C4-C5-O6 84°; O6-C7-C8-C9 -1°, 3.89
- 3: O1-C2-O3-H14 1°; O1-C2-C4-C5 -131°; C2-C4-C5-O6 68°; O6-C7-C8-C9 2°, 5.85
- 4: O1-C2-O3-H14 -1°; O1-C2-C4-C5 -147°; C2-C4-C5-O6 -167°; O6-C7-C8-C9 177°, 5.87

### O=C(O)C[C@H]1O[C@@H]1c1ccncc1

- 1: O1-C2-O3-H14 1°; O1-C2-C4-C5 12°; C2-C4-C5-O6 -155°; O6-C7-C8-C9 170°, 0.00
- 2: O1-C2-O3-H14 1°; O1-C2-C4-C5 20°; C2-C4-C5-O6 85°; O6-C7-C8-C9 163°, 0.32
- 3: O1-C2-O3-H14 0°; O1-C2-C4-C5 -123°; C2-C4-C5-O6 -160°; O6-C7-C8-C9 166°, 2.83
- 4: O1-C2-O3-H14 1°; O1-C2-C4-C5 -139°; C2-C4-C5-O6 75°; O6-C7-C8-C9 163°, 2.85

### O=Cc1ccc(CCO)cc1

- 1: O1-C2-C3-C4 180°; C5-C6-C7-C8 95°; C6-C7-C8-O9 -63°; C7-C8-O9-H19 62°, 0.00
- 2: O1-C2-C3-C4 -180°; C5-C6-C7-C8 -92°; C6-C7-C8-O9 180°; C7-C8-O9-H19 179°, 3.87
- 3: O1-C2-C3-C4 0°; C5-C6-C7-C8 101°; C6-C7-C8-O9 68°; C7-C8-O9-H19 -172°, 4.15
- 4: O1-C2-C3-C4 0°; C5-C6-C7-C8 91°; C6-C7-C8-O9 -63°; C7-C8-O9-H19 -71°, 7.50

### Cc1ccc(-c2ccc(C(F)(F)F)s2)cc1

- 1: C4-C5-C6-C7 -152°; C8-C9-C10-F11 -118°, 0.00
- 2: C4-C5-C6-C7 30°; C8-C9-C10-F11 128°, 0.01